# Bond strengths, calculated (isolated molecules, 298.15 K, ±2 kJ/mol)

## O=C1CC(Cc2ccccc2)CCN1CO

bond	radicals formed	bond dissociation enthalpy (kJ/mol)
C-H	O=C1CC(Cc2cc[c]cc2)CCN1CO + [H] (hydrogen atom)	472.8
C-H	O=C1CC(Cc2c[c]ccc2)CCN1CO + [H] (hydrogen atom)	471.0
C-H	O=C1CC(Cc2[c]cccc2)CCN1CO + [H] (hydrogen atom)	470.8
O-H	[O]CN1CCC(Cc2ccccc2)CC1=O + [H] (hydrogen atom)	449.1
C-C	[CH2]C1CCN(CO)C(=O)C1 + [c]1ccccc1 (phenyl radical)	435.4
C-H	O=C1CC(Cc2ccccc2)[CH]CN1CO + [H] (hydrogen atom)	418.5
C-H	O=C1C[C](Cc2ccccc2)CCN1CO + [H] (hydrogen atom)	408.7
C-N	O=C1CC(Cc2ccccc2)CC[N]1 + [CH2]O	399.9
C-H	O=C1[CH]C(Cc2ccccc2)CCN1CO + [H] (hydrogen atom)	393.5
C-O	[CH2]N1CCC(Cc2ccccc2)CC1=O + [OH] (hydroxyl radical)	388.6
C-H	O=C1CC(Cc2ccccc2)CCN1[CH]O + [H] (hydrogen atom)	386.1
C-H	O=C1CC(Cc2ccccc2)C[CH]N1CO + [H] (hydrogen atom)	383.2
C-H	O=C1CC([CH]c2ccccc2)CCN1CO + [H] (hydrogen atom)	372.1
C-C	O=C1C[CH]CCN1CO + [CH2]c1ccccc1 (benzyl radical)	325.4

## CC(C)CCCN(C)C

bond	radicals formed	bond dissociation enthalpy (kJ/mol)
C-H	[CH2]C(C)CCCN(C)C + [H] (hydrogen atom)	425.0
C-H	CC(C)[CH]CCN(C)C + [H] (hydrogen atom)	415.6
C-H	CC(C)C[CH]CN(C)C + [H] (hydrogen atom)	409.7
C-H	C[C](C)CCCN(C)C + [H] (hydrogen atom)	403.2
C-H	[CH2]N(C)CCCC(C)C + [H] (hydrogen atom)	387.0
C-H	CC(C)CC[CH]N(C)C + [H] (hydrogen atom)	385.2
C-C	[CH2]C(C)C + [CH2]CN(C)C	370.4
C-C	[CH3] (methyl radical) + C[CH]CCCN(C)C	368.7
C-C	C[CH]C (isopropyl radical) + [CH2]CCN(C)C	364.6
C-C	[CH2]CC(C)C + [CH2]N(C)C	337.5
C-N	[CH2]CCC(C)C + C[N]C	331.5
C-N	C[N]CCCC(C)C + [CH3] (methyl radical)	325.7

## CN(C)c1ccc(O)nc1

bond	radicals formed	bond dissociation enthalpy (kJ/mol)
C-H	CN(C)c1c[c]c(O)nc1 + [H] (hydrogen atom)	477.5
C-O	CN(C)c1cc[c]nc1 + [OH] (hydroxyl radical)	477.1
C-H	CN(C)c1[c]cc(O)nc1 + [H] (hydrogen atom)	464.7
C-H	CN(C)c1[c]nc(O)cc1 + [H] (hydrogen atom)	444.7
C-N	C[N]C + Oc1cc[c]cn1	394.2
C-H	[CH2]N(C)c1ccc(O)nc1 + [H] (hydrogen atom)	377.1
O-H	CN(C)c1ccc([O])nc1 + [H] (hydrogen atom)	363.6
C-N	[CH3] (methyl radical) + C[N]c1ccc(O)nc1	282.0

## CCC(=O)Nc1cccc(CO)c1

bond	radicals formed	bond dissociation enthalpy (kJ/mol)
C-H	CCC(=O)Nc1cc[c]c(CO)c1 + [H] (hydrogen atom)	474.6
C-H	CCC(=O)Nc1[c]c(CO)ccc1 + [H] (hydrogen atom)	474.5
C-H	CCC(=O)Nc1[c]ccc(CO)c1 + [H] (hydrogen atom)	474.0
C-H	CCC(=O)Nc1c[c]cc(CO)c1 + [H] (hydrogen atom)	470.9
C-N	CCC([NH])=O + OCc1c[c]ccc1	459.3
O-H	CCC(=O)Nc1cccc(C[O])c1 + [H] (hydrogen atom)	438.8
C-H	[CH2]CC(=O)Nc1cccc(CO)c1 + [H] (hydrogen atom)	425.9
C-C	CCC(=O)Nc1c[c]ccc1 + [CH2]O	415.5
N-H	CCC(=O)[N]c1cccc(CO)c1 + [H] (hydrogen atom)	401.8
C-H	C[CH]C(=O)Nc1cccc(CO)c1 + [H] (hydrogen atom)	388.8
C-C	[CH2]C (ethyl radical) + O=[C]Nc1cccc(CO)c1	364.1
C-C	[CH3] (methyl radical) + [CH2]C(=O)Nc1cccc(CO)c1	359.9
C-H	CCC(=O)Nc1cccc([CH]O)c1 + [H] (hydrogen atom)	348.6
C-N	CC[C]=O + [NH]c1cccc(CO)c1	347.8
C-O	[CH2]c1cccc(NC(=O)CC)c1 + [OH] (hydroxyl radical)	341.8

## CC(Br)CS

bond	radicals formed	bond dissociation enthalpy (kJ/mol)
C-H	[CH2]C(Br)CS + [H] (hydrogen atom)	416.7
C-H	C[C](Br)CS + [H] (hydrogen atom)	400.8
C-H	CC(Br)[CH]S + [H] (hydrogen atom)	386.3
C-C	[CH3] (methyl radical) + SC[CH]Br	371.8
S-H	CC(Br)C[S] + [H] (hydrogen atom)	363.7
C-C	C[CH]Br + [CH2]S	347.2
C-S	[CH2]C(C)Br + [SH] (sulfanyl radical)	304.1
C-Br	C[CH]CS + [Br] (bromine atom)	292.8

## C=CC(SC1CCCSCN1)C1(Cl)CCCCC1

bond	radicals formed	bond dissociation enthalpy (kJ/mol)
C-H	[CH]=CC(SC1CCCSCN1)C1(Cl)CCCCC1 + [H] (hydrogen atom)	466.8
C-H	C=[C]C(SC1CCCSCN1)C1(Cl)CCCCC1 + [H] (hydrogen atom)	451.6
C-H	C=CC(SC1CCCSCN1)C1(Cl)C[CH]CCC1 + [H] (hydrogen atom)	416.3
C-H	C=CC(SC1CCCSCN1)C1(Cl)CC[CH]CC1 + [H] (hydrogen atom)	414.2
C-H	C=CC(SC1CCCSCN1)C1(Cl)[CH]CCCC1 + [H] (hydrogen atom)	408.5
C-H	C=CC(SC1C[CH]CSCN1)C1(Cl)CCCCC1 + [H] (hydrogen atom)	408.0
C-H	C=CC(SC1[CH]CCSCN1)C1(Cl)CCCCC1 + [H] (hydrogen atom)	406.3
N-H	C=CC(SC1CCCSC[N]1)C1(Cl)CCCCC1 + [H] (hydrogen atom)	395.0
C-H	C=CC(SC1CC[CH]SCN1)C1(Cl)CCCCC1 + [H] (hydrogen atom)	382.5
C-C	[CH]=C (vinyl radical) + ClC1([CH]SC2CCCSCN2)CCCCC1	381.3
C-H	C=CC(SC1CCCS[CH]N1)C1(Cl)CCCCC1 + [H] (hydrogen atom)	375.3
C-H	C=CC(S[C]1CCCSCN1)C1(Cl)CCCCC1 + [H] (hydrogen atom)	355.3
C-H	C=C[C](SC1CCCSCN1)C1(Cl)CCCCC1 + [H] (hydrogen atom)	354.7
C-Cl	C=CC(SC1CCCSCN1)[C]1CCCCC1 + [Cl] (chlorine atom)	350.5
C-C	C=C[CH]SC1CCCSCN1 + Cl[C]1CCCCC1	283.9
C-S	C=CC([S])C1(Cl)CCCCC1 + [CH]1CCCSCN1	274.6
C-S	C=C[CH]C1(Cl)CCCCC1 + [S]C1CCCSCN1	251.6

## NCc1ccc([N+](=O)[O-])nn1

bond	radicals formed	bond dissociation enthalpy (kJ/mol)
C-H	NCc1c[c]c([N+](=O)[O-])nn1 + [H] (hydrogen atom)	475.3
C-H	NCc1[c]cc([N+](=O)[O-])nn1 + [H] (hydrogen atom)	472.2
N-H	[NH]Cc1ccc([N+](=O)[O-])nn1 + [H] (hydrogen atom)	417.9
C-C	[CH2]N + O=[N+]([O-])c1cc[c]nn1	403.7
C-H	N[CH]c1ccc([N+](=O)[O-])nn1 + [H] (hydrogen atom)	329.0
C-N	[NH2] (amino radical) + [CH2]c1ccc([N+](=O)[O-])nn1	317.1
C-N	NCc1cc[c]nn1 + O=[N+][O-]	273.4